Bonds broken and formed, computed (isolated molecules, 298.15 K, bond dissociation enthalpies in kJ/mol, from a machine-learned potential, ±2 kJ/mol)

CCc1cccc(C(=O)OCC(=O)O)c1 + Cl -> CCc1cccc(Cl)c1 + O=COCC(=O)O
Broken: C-C in CCc1cccc(C(=O)OCC(=O)O)c1 457, Cl-H in Cl 431
Formed: C-Cl in CCc1cccc(Cl)c1 406, C-H in O=COCC(=O)O 420
ΔH = 888 - 826 = 62 kJ/mol

C=CC(O)C(=O)OCS(C)(=O)=O + C -> CC(O)C(=O)OCS(C)(=O)=O + C=C
Broken: C-C in C=CC(O)C(=O)OCS(C)(=O)=O 359, C-H in C 438
Formed: C-C in CC(O)C(=O)OCS(C)(=O)=O 318, C-H in C=C 462
ΔH = 797 - 780 = 17 kJ/mol